Calculated positions (Å) and forces (eV/Å, ±0.009), distorted molecules. Atoms in the order of the SMILES, hydrogens last

# COCP(=O)(O)O

Energy above the relaxed shape: 2.236 eV

C1: at (1.102, 1.979, 0.285); force (-4.934, -2.305, 3.065)
O2: at (0.626, 0.579, 0.429); force (1.722, 1.372, -0.148)
C3: at (-0.341, 0.300, -0.515); force (-0.316, -1.934, -0.494)
P4: at (-0.747, -1.493, -0.319); force (5.139, 1.628, 2.232)
O5: at (-1.442, -2.060, -1.394); force (-2.474, -1.803, -3.037)
O6: at (0.780, -2.122, -0.144); force (-9.605, -7.630, -7.358)
O7: at (-1.393, -1.658, 1.106); force (8.740, 5.530, 1.057)
H8: at (1.834, 2.106, 0.983); force (1.990, 0.347, 1.655)
H9: at (1.358, 2.213, -0.647); force (1.207, 0.652, -3.876)
H10: at (0.183, 2.522, 0.585); force (0.786, 0.436, -0.242)
H11: at (0.013, 0.384, -1.572); force (-0.338, 0.240, 0.685)
H12: at (-1.263, 0.825, -0.323); force (-0.409, 0.645, -0.258)
H13: at (1.229, -1.608, 0.294); force (7.798, 8.464, 7.380)
H14: at (-2.097, -2.091, 1.017); force (-9.310, -5.644, -0.660)

# C=C(C)CN(C)/C=C/OC(C)=O

Energy above the relaxed shape: 2.424 eV

C1: at (-1.467, 1.458, -3.430); force (0.098, -2.125, 4.152)
C2: at (-1.176, 0.602, -2.352); force (-0.022, 1.702, -5.063)
C3: at (-0.130, -0.397, -2.471); force (2.490, -0.793, 0.504)
C4: at (-1.953, 0.561, -1.184); force (-2.747, -0.334, 3.991)
N5: at (-1.245, 0.911, 0.123); force (-3.802, -6.953, -1.825)
C6: at (-0.688, 2.081, 0.044); force (6.968, 3.685, 5.123)
C7: at (-0.597, -0.209, 0.687); force (-1.286, 1.263, -0.761)
C8: at (0.497, -0.182, 1.384); force (1.985, 1.264, 1.013)
O9: at (0.939, -1.341, 2.010); force (-1.162, -0.038, -0.906)
C10: at (2.086, -1.229, 2.662); force (-2.402, -8.108, 1.458)
C11: at (2.441, -2.580, 3.404); force (-1.804, -0.451, -3.224)
O12: at (2.709, -0.305, 2.786); force (4.541, 7.252, 0.462)
H13: at (-0.884, 1.417, -4.292); force (0.664, 0.054, -1.346)
H14: at (-2.283, 2.136, -3.301); force (-0.212, 0.444, -0.234)
H15: at (0.640, -0.278, -1.718); force (0.250, 0.655, 0.543)
H16: at (0.446, -0.351, -3.362); force (0.149, 0.320, -1.122)
H17: at (-0.261, -1.456, -2.306); force (-1.414, -0.379, -0.058)
H18: at (-2.403, -0.449, -1.031); force (0.425, 0.543, -0.093)
H19: at (-2.809, 1.241, -1.175); force (0.105, 0.103, -0.443)
H20: at (0.338, 2.069, -0.396); force (-0.363, 0.252, -0.365)
H21: at (-1.209, 2.896, -0.290); force (-1.741, 1.562, -1.054)
H22: at (-0.364, 2.341, 1.227); force (-0.815, -0.060, -2.668)
H23: at (-1.064, -1.152, 0.626); force (-0.946, -0.713, -0.455)
H24: at (1.077, 0.725, 1.542); force (0.037, -0.471, 0.106)
H25: at (3.481, -2.606, 3.651); force (0.460, -0.020, 0.003)
H26: at (2.106, -3.456, 2.685); force (0.852, 1.574, 1.694)
H27: at (1.829, -2.591, 4.281); force (-0.311, -0.228, 0.569)